## Calculated geometry and vibrations (gas phase, Å, at the energy minimum)

### C1C[C@H]2NCN[C@@H]2[C@@H]2CCO[C@H]2N1, C9H17N3O

Frequencies (harmonic, cm-1): 54, 104, 131, 148, 193, 233, 260, 287, 347, 386, 422, 425, 497, 539, 579, 668, 718, 755, 791, 808, 820, 855, 876, 903, 914, 944, 967, 999, 1008, 1030, 1045, 1069, 1081, 1110, 1117, 1132, 1142, 1156, 1165, 1200, 1212, 1221, 1230, 1248, 1259, 1287, 1297, 1308, 1324, 1340, 1353, 1363, 1378, 1389, 1391, 1400, 1404, 1412, 1444, 1468, 1480, 1485, 1487, 1502, 1506, 1536, 1536, 2889, 2946, 2998, 3012, 3024, 3040, 3049, 3050, 3060, 3077, 3090, 3092, 3094, 3128, 3504, 3520, 3536
Zero-point energy: 170.5 kcal/mol
Entropy at 298.15 K (vibrations below 60 cm^-1 counted as 60): 429.3 J/(mol K)
Rotational constants (GHz): 1.247, 0.717, 0.483

30
C1C[C@H]2NCN[C@@H]2[C@@H]2CCO[C@H]2N1 C9H17N3O
N -0.841 0.726 1.973
C -1.139 -0.193 -0.922
C -2.106 0.271 1.399
H -0.140 0.372 -3.862
H -1.037 -1.227 -0.575
N -1.473 -0.235 -2.349
C 2.309 -0.395 0.493
H 0.056 1.527 -1.182
H 1.278 -1.025 -1.805
C -0.180 -0.359 -3.055
C 0.272 -0.101 1.565
H -0.892 0.692 2.983
H 2.932 -1.306 2.394
H -2.143 1.594 -0.298
O 1.227 -0.154 2.604
C 2.519 -0.373 2.012
C 0.243 0.478 -0.929
H -1.886 0.657 -2.594
H 3.156 0.012 -0.053
H 2.138 -1.419 0.152
C -2.204 0.519 -0.103
N 0.906 -0.127 -2.087
H 3.169 0.448 2.312
H -0.068 -1.352 -3.488
C 1.042 0.444 0.374
H 1.298 1.468 0.650
H -3.185 0.175 -0.438
H -0.074 -1.128 1.350
H -2.269 -0.802 1.583
H -2.907 0.814 1.897

### C1C[C@H]2NCN[C@@H]2[C@H]2CCO[C@H]2N1, C9H17N3O

Frequencies (harmonic, cm-1): 68, 91, 153, 169, 216, 247, 286, 332, 356, 377, 423, 443, 492, 556, 617, 664, 701, 745, 799, 821, 863, 881, 882, 902, 909, 948, 962, 967, 991, 1016, 1030, 1062, 1075, 1101, 1108, 1125, 1146, 1148, 1164, 1174, 1195, 1206, 1228, 1233, 1269, 1278, 1303, 1310, 1318, 1334, 1347, 1360, 1369, 1375, 1378, 1393, 1412, 1413, 1425, 1454, 1468, 1476, 1488, 1493, 1501, 1520, 1535, 2946, 2948, 2998, 3023, 3025, 3034, 3048, 3053, 3057, 3081, 3091, 3109, 3127, 3129, 3466, 3539, 3543
Zero-point energy: 170.6 kcal/mol
Entropy at 298.15 K (vibrations below 60 cm^-1 counted as 60): 423.4 J/(mol K)
Rotational constants (GHz): 1.314, 0.691, 0.489

30
C1C[C@H]2NCN[C@@H]2[C@H]2CCO[C@H]2N1 C9H17N3O
O 0.529 2.765 0.820
C 1.997 0.946 0.976
H 0.964 -0.585 -0.960
C -1.520 -0.430 -1.650
H -0.821 -0.669 -2.457
H 1.660 -2.427 -0.030
H 2.448 0.956 -0.017
N -0.373 1.689 -1.029
C 0.426 -0.799 -0.034
H 2.523 3.071 1.153
H 0.131 -4.002 0.485
H -2.501 -0.820 -1.929
C -0.215 1.631 0.422
H -1.200 1.679 0.908
N 0.947 -2.043 0.574
H 0.231 0.114 1.883
C -1.050 -1.114 -0.382
H 1.629 2.407 2.534
N -1.132 -2.574 -0.446
H -1.684 -0.802 0.456
H -0.760 -2.873 -1.343
H -1.852 1.518 -2.472
H -0.708 -2.872 1.557
H -2.453 1.318 -0.827
H -0.359 2.671 -1.270
H 2.628 0.369 1.648
C -1.616 1.084 -1.502
C 0.576 0.398 0.885
C 1.750 2.364 1.448
C -0.195 -2.971 0.600

### C1N[C@@H]2[C@@H]3CCO[C@H]3NCC[C@@H]2N1, C9H17N3O

Frequencies (harmonic, cm-1): 67, 97, 156, 174, 240, 262, 272, 315, 342, 383, 449, 463, 559, 575, 595, 644, 672, 718, 792, 820, 861, 877, 888, 900, 931, 947, 953, 985, 990, 1015, 1038, 1063, 1077, 1104, 1119, 1124, 1128, 1157, 1171, 1176, 1192, 1215, 1223, 1240, 1270, 1276, 1294, 1305, 1324, 1336, 1356, 1369, 1374, 1376, 1394, 1401, 1402, 1413, 1433, 1442, 1473, 1478, 1482, 1494, 1518, 1532, 1535, 2940, 2958, 2982, 2986, 3017, 3028, 3041, 3046, 3055, 3083, 3089, 3105, 3108, 3117, 3508, 3514, 3542
Zero-point energy: 170.6 kcal/mol
Entropy at 298.15 K (vibrations below 60 cm^-1 counted as 60): 420.8 J/(mol K)
Rotational constants (GHz): 1.241, 0.755, 0.558

30
C1N[C@@H]2[C@@H]3CCO[C@H]3NCC[C@@H]2N1 C9H17N3O
H 1.637 0.291 2.541
C 1.482 1.574 -0.564
H 1.296 -1.242 -0.413
H -1.483 -2.322 0.184
H -0.414 -3.522 2.020
N 1.528 0.220 1.536
N -1.830 0.022 -0.886
C -0.403 -0.196 -1.170
C -2.114 1.419 -1.241
C 1.511 1.561 0.963
H -0.261 -0.681 -2.143
C 0.287 -0.493 1.290
O 0.196 -1.583 2.191
C 0.163 1.257 -1.267
H 0.323 1.462 -2.329
H -2.994 1.784 -0.716
H -0.931 2.195 0.168
H 1.200 -3.192 1.353
C -0.401 -2.436 0.105
H -0.168 -3.160 -0.675
H -2.259 1.557 -2.319
C 0.255 -1.078 -0.122
N -0.928 2.144 -0.844
H 2.429 2.057 1.278
H 1.764 2.578 -0.885
H -2.413 -0.624 -1.400
C 0.181 -2.806 1.457
H 2.255 0.894 -0.930
H -0.589 0.148 1.464
H 0.681 2.169 1.355

### O=[N+]([O-])c1ccc(CO/C=C/B(O)O)cc1, C9H10BNO5

Frequencies (harmonic, cm-1): 24, 27, 38, 57, 91, 127, 145, 154, 236, 244, 313, 324, 340, 392, 416, 442, 475, 498, 508, 532, 554, 604, 637, 661, 672, 698, 752, 812, 830, 853, 862, 874, 885, 982, 990, 1001, 1002, 1012, 1034, 1035, 1050, 1122, 1134, 1174, 1196, 1227, 1274, 1299, 1326, 1342, 1370, 1386, 1393, 1410, 1419, 1450, 1499, 1536, 1587, 1652, 1656, 1666, 3039, 3104, 3166, 3179, 3206, 3207, 3234, 3236, 3867, 3899
Zero-point energy: 122.1 kcal/mol
Entropy at 298.15 K (vibrations below 60 cm^-1 counted as 60): 513.9 J/(mol K)
Rotational constants (GHz): 0.854, 0.243, 0.217

26
O=[N+]([O-])c1ccc(CO/C=C/B(O)O)cc1 C9H10BNO5
O -1.918 -1.673 4.253
C 0.880 1.123 -2.102
H 0.082 2.156 0.617
O 1.748 1.510 -1.140
C 1.012 -0.982 1.483
H -1.499 0.488 -5.027
H 2.423 -0.386 -0.683
C -0.892 -0.282 2.728
O -0.883 0.740 -4.337
C 2.117 0.535 -0.181
N -1.920 -0.564 3.738
O -2.715 0.326 4.001
H 2.985 0.956 0.323
H 0.013 -2.203 2.961
H 1.752 -1.734 1.240
C 0.073 1.208 1.135
H -1.178 -2.120 -3.012
H 0.708 1.935 -2.796
C 0.049 -1.258 2.443
B -0.682 -0.278 -3.450
H -1.655 1.676 2.343
C 1.032 0.247 0.826
C -0.900 0.949 2.091
H 0.445 -0.851 -1.529
C 0.276 -0.064 -2.253
O -1.354 -1.451 -3.672

### C[Si](C)(C)C[C@@H](N=O)C1CC1, C8H17NOSi

Frequencies (harmonic, cm-1): 37, 51, 68, 87, 105, 141, 148, 159, 163, 194, 200, 213, 230, 252, 283, 335, 422, 450, 572, 615, 666, 676, 701, 704, 717, 773, 780, 801, 830, 854, 863, 880, 897, 918, 962, 999, 1056, 1064, 1084, 1112, 1135, 1204, 1219, 1223, 1253, 1288, 1289, 1296, 1307, 1330, 1427, 1455, 1458, 1460, 1462, 1471, 1472, 1474, 1479, 1516, 1584, 3011, 3026, 3028, 3031, 3035, 3063, 3106, 3108, 3110, 3112, 3115, 3130, 3144, 3148, 3168, 3231, 3244
Zero-point energy: 148.2 kcal/mol
Entropy at 298.15 K (vibrations below 60 cm^-1 counted as 60): 513.1 J/(mol K)
Rotational constants (GHz): 1.309, 0.610, 0.497

28
C[Si](C)(C)C[C@@H](N=O)C1CC1 C8H17NOSi
H -2.642 -3.076 0.941
H 1.781 2.134 1.688
H 2.526 1.278 -2.400
C -0.358 0.443 -1.262
H 1.595 -1.356 0.825
H -0.910 -0.800 2.138
N -2.692 -0.172 -1.406
H 0.288 2.715 0.957
C 2.304 1.830 -1.485
C -1.534 -0.098 -0.460
H -0.665 1.383 -1.735
H 3.118 -0.500 0.578
C -2.379 -2.033 1.020
H 0.282 1.245 1.929
H 3.254 2.086 -1.014
H -1.823 0.581 0.348
H -0.908 -2.194 -0.625
C 2.157 -0.743 0.121
H -3.194 -1.374 1.284
C 0.857 1.817 1.201
H -0.346 -2.495 1.787
H 1.811 2.761 -1.769
C -1.343 -1.492 0.073
C -1.010 -1.685 1.527
H 2.355 -1.347 -0.766
Si 1.238 0.818 -0.331
O -3.625 0.522 -1.082
H -0.137 -0.248 -2.081

### O=C(Nc1nc2c(nc1B(O)O)NCCCC2)NC1CCCC1, C14H22BN5O3

Frequencies (harmonic, cm-1): 20, 24, 40, 48, 58, 64, 68, 82, 111, 130, 132, 177, 189, 216, 240, 260, 288, 293, 308, 331, 349, 382, 412, 435, 456, 470, 503, 520, 538, 548, 591, 607, 609, 624, 638, 649, 675, 690, 705, 725, 734, 742, 773, 784, 806, 823, 828, 839, 898, 902, 917, 933, 949, 962, 972, 994, 1012, 1022, 1030, 1053, 1063, 1082, 1106, 1113, 1136, 1144, 1174, 1192, 1197, 1206, 1209, 1223, 1236, 1273, 1277, 1279, 1289, 1304, 1314, 1321, 1327, 1334, 1346, 1353, 1359, 1374, 1387, 1396, 1403, 1408, 1415, 1454, 1465, 1480, 1488, 1491, 1501, 1502, 1502, 1509, 1520, 1526, 1534, 1587, 1608, 1618, 1759, 3004, 3025, 3028, 3031, 3036, 3051, 3052, 3056, 3066, 3083, 3092, 3093, 3099, 3104, 3105, 3118, 3125, 3523, 3581, 3596, 3768, 3860
Zero-point energy: 238.0 kcal/mol
Entropy at 298.15 K (vibrations below 60 cm^-1 counted as 60): 643.4 J/(mol K)
Rotational constants (GHz): 0.313, 0.162, 0.111

45
O=C(Nc1nc2c(nc1B(O)O)NCCCC2)NC1CCCC1 C14H22BN5O3
N -0.740 2.370 -2.410
N -3.016 2.034 -2.183
C 0.834 1.066 -1.203
N 1.859 -0.911 0.710
H -4.803 2.710 -1.382
H -1.923 -1.239 -0.147
C 0.541 2.084 -2.132
N 2.146 0.789 -0.878
H 3.218 -2.365 1.255
C -4.703 0.574 -1.130
H 2.849 1.344 -1.342
O 2.908 2.811 -2.721
C 1.288 -2.860 2.096
H -3.636 2.192 -0.179
H 0.142 3.873 -3.780
H -5.278 0.485 -0.205
C 2.358 -1.849 1.687
H -2.747 0.084 0.641
H 3.874 -2.955 3.739
H 2.854 -2.240 4.974
C -4.055 1.951 -1.162
H -5.405 0.479 -1.959
H 3.436 3.410 -3.253
C -3.669 -0.546 -1.214
C -2.442 -0.300 -0.337
H 1.138 -3.633 1.344
C -1.417 0.622 -0.951
H -3.003 2.903 -2.693
H 1.988 -0.586 3.377
H 0.950 -3.422 4.174
C 2.710 -0.120 0.026
H 0.871 -0.796 0.535
O 1.106 3.907 -3.781
C 2.909 -2.477 3.913
B 1.569 2.975 -2.915
C 2.786 -1.244 3.022
C -1.719 1.678 -1.834
N -0.148 0.353 -0.647
H 2.116 -4.441 3.362
C 1.766 -3.415 3.454
H 0.340 -2.330 2.217
O 3.924 -0.150 0.146
H 3.702 -0.663 2.937
H -3.344 -0.664 -2.248
H -4.135 -1.487 -0.922